Geometry (computed, gas phase, Å, at the energy minimum):

**C=C[C@@H]1CCC[C@@H]2CCCC[C@@H]2C1, C13H22**

35
C=C[C@@H]1CCC[C@@H]2CCCC[C@@H]2C1
H 0.576 0.816 3.045
H -3.510 0.748 1.735
H -0.373 1.595 -1.050
H 0.076 -0.560 2.089
H 2.610 -0.729 -2.077
C -2.487 0.491 1.455
H 3.376 -0.116 0.021
H -1.517 -0.825 -1.059
H -1.639 1.823 2.905
C 2.286 -0.105 -0.032
C -0.084 0.512 2.230
H 0.337 -4.041 -3.075
C 1.803 1.170 0.660
H -2.750 1.070 -0.614
C 0.308 1.285 0.968
C -2.070 1.277 0.216
C 0.614 -2.286 -1.938
H -2.483 -0.579 1.231
C 1.869 -0.170 -1.503
H 1.046 -2.824 -1.097
H -0.207 -2.463 -3.869
H -0.342 -1.168 0.173
H 1.950 -0.994 0.508
H -2.145 2.347 0.432
C -0.542 -0.511 -0.676
H 0.113 -0.392 -2.714
H -1.812 0.177 3.487
C 0.229 -2.968 -3.015
H 2.097 2.013 0.027
H 0.128 2.343 1.198
C -0.633 0.948 -0.206
C -1.538 0.773 2.616
C 0.491 -0.801 -1.772
H 2.343 1.294 1.603
H 1.881 0.847 -1.903

Rotational constants (GHz): 1.226, 0.566, 0.455

**C=C[C@@H]1CCC[C@@H]2CCCC[C@H]2C1, C13H22**

35
C=C[C@@H]1CCC[C@@H]2CCCC[C@H]2C1
H 2.036 3.768 0.595
H -2.383 0.629 -1.274
H 0.589 0.568 2.061
H 3.194 1.611 0.862
H -1.433 -0.741 0.834
C -1.728 -1.412 -1.202
H 0.935 -1.960 0.886
C 2.253 1.773 1.397
H 2.101 -0.315 1.920
H -2.438 -2.158 2.482
H 1.868 2.232 -1.345
H -1.235 -2.126 -1.871
H 0.776 -1.950 -0.852
H -0.485 1.540 -2.588
C -0.364 0.650 -1.965
C 1.489 0.455 1.445
C -1.051 -1.525 0.172
C 1.085 -0.003 0.043
H -2.173 -0.121 -2.840
H -2.305 -3.993 2.306
H -1.064 -3.726 0.237
H 2.515 2.100 2.405
H -2.765 -1.744 -1.109
H -0.637 1.262 0.060
H 0.378 3.147 -1.170
H 2.008 -0.059 -0.548
C 1.451 2.851 0.680
H 0.566 3.095 1.276
C -1.405 -2.848 0.781
C -2.086 -3.010 1.914
C -1.725 -0.031 -1.847
C 0.997 2.380 -0.698
C 0.211 1.072 -0.611
H 0.344 0.002 -2.491
C 0.480 -1.415 0.055

Rotational constants (GHz): 1.233, 0.548, 0.423

**C=C[C@@H]1CCC[C@H]2CCCC[C@H]2C1, C13H22**

35
C=C[C@@H]1CCC[C@H]2CCCC[C@H]2C1
H -1.039 2.586 2.399
C -0.886 2.270 -0.968
H -1.560 0.169 0.654
C 0.530 0.456 -1.996
H 1.564 -0.613 1.747
H 2.251 -3.112 0.508
H -0.298 -3.730 2.091
H -1.310 -0.579 -1.485
H 1.079 1.540 1.190
H -1.960 3.788 0.141
H -1.742 1.617 -1.164
H 0.294 1.015 -2.906
H -0.253 3.681 0.504
H -2.529 2.085 1.632
C 0.326 -1.960 -1.199
C 0.509 -1.777 0.309
C 0.714 -3.843 1.722
C -1.451 2.157 1.484
C 1.232 -2.970 0.859
C 1.267 -0.499 0.701
C 0.395 1.437 -0.828
H -0.252 -2.872 -1.358
H -0.790 2.923 -1.838
C -0.338 -0.802 -1.935
C 0.498 0.825 0.597
C -1.143 3.083 0.294
H -0.549 -1.132 -2.954
H 1.310 -2.136 -1.650
H -0.796 0.230 2.224
H -0.480 -1.751 0.775
H 1.282 -4.689 2.082
H 2.196 -0.439 0.126
H 1.229 2.139 -0.926
C -0.874 0.755 1.269
H 1.573 0.146 -2.099

Rotational constants (GHz): 1.361, 0.540, 0.441

**CCO/C(=C\C(C)C)c1nsnc1B(O)O, C9H15BN2O3S**

31
CCO/C(=C\C(C)C)c1nsnc1B(O)O
C 0.248 -2.658 -1.042
H 0.566 -5.074 -0.591
H 0.372 2.077 0.920
C -0.296 3.388 -0.644
H 2.791 2.140 0.327
C 2.096 2.874 -0.077
O -0.194 -0.305 0.795
C 0.597 1.097 -0.937
H -2.964 -0.667 2.612
C -1.619 -0.405 0.973
H 2.154 3.776 0.533
H -0.043 3.640 -1.675
H 0.911 1.172 -1.972
B 0.554 -3.397 0.335
C 0.668 2.333 -0.098
N -0.093 -1.089 -2.713
C -1.890 -0.613 2.440
C 0.100 -1.276 -1.411
H -0.239 4.300 -0.050
H 0.544 -1.813 1.434
S -0.078 -2.543 -3.421
H -1.439 -1.541 2.788
O 0.705 -2.764 1.515
N 0.161 -3.460 -2.108
H -2.000 -1.237 0.374
C 0.172 -0.100 -0.523
H 2.421 3.130 -1.087
H -1.487 0.214 3.021
H -1.325 3.030 -0.629
O 0.679 -4.746 0.305
H -2.071 0.518 0.605

Rotational constants (GHz): 0.596, 0.331, 0.253

**COC/C=N/C(=O)Cc1ccc(C(F)(F)F)cc1, C12H12F3NO2**

30
COC/C=N/C(=O)Cc1ccc(C(F)(F)F)cc1
C -0.246 -0.291 -1.942
C 1.942 -0.977 -0.371
C -1.543 1.804 0.956
H -0.591 -0.616 1.207
C -0.816 2.687 -1.030
H -0.716 -2.385 -1.935
H 2.793 -1.246 0.236
F 2.506 -3.651 -0.042
O -1.754 0.205 2.733
C -1.487 1.554 2.434
F 0.490 -3.657 0.710
H 0.238 -0.372 2.758
O -1.755 3.272 -1.512
H -2.382 1.351 0.421
H -0.513 1.872 2.817
H -2.269 2.138 2.921
H 2.401 1.116 -0.375
C 0.628 0.707 -1.507
H 1.220 2.760 -1.616
N -0.657 2.490 0.357
C -0.713 -0.649 2.294
C 1.059 -1.957 -0.806
H -0.980 -1.658 2.590
C 0.347 2.148 -1.842
H -1.097 -0.026 -2.557
C -0.036 -1.618 -1.594
H 0.094 2.273 -2.893
F 0.877 -4.245 -1.322
C 1.240 -3.380 -0.370
C 1.720 0.350 -0.721

Rotational constants (GHz): 0.637, 0.261, 0.211

**COC/C=N\C(=O)Cc1ccc(C(F)(F)F)cc1, C12H12F3NO2**

30
COC/C=N\C(=O)Cc1ccc(C(F)(F)F)cc1
O -2.243 0.554 1.058
C 1.491 -0.993 0.146
H -1.069 -1.746 -1.955
F -0.933 -0.606 -4.162
C -0.910 -0.499 2.659
H -1.151 1.607 2.465
H -1.637 1.751 -0.522
C 2.077 -1.394 1.476
C -1.069 0.728 1.811
C -0.210 -1.227 -1.556
C 0.307 -0.121 -2.221
H 1.816 1.406 -2.237
H 2.853 0.641 -0.127
C 1.416 -0.563 2.564
H 1.898 -2.450 1.669
C 2.000 0.115 -0.533
F 0.485 1.014 -4.275
C 0.385 -1.660 -0.378
F -1.344 1.258 -3.170
C 1.414 0.551 -1.713
H 3.144 -1.189 1.508
H -0.198 0.877 1.163
N 0.177 -1.068 2.982
H -3.378 1.445 -0.356
C -0.367 0.382 -3.462
H -0.018 -2.518 0.143
C -2.461 1.646 0.188
H -1.838 -0.929 3.027
H -2.568 2.577 0.751
O 1.931 0.412 3.057

Rotational constants (GHz): 0.696, 0.270, 0.227